**Isomers of C10H12O2S (calculated, gas phase, 298.15 K, machine-learned potential, ±1 kJ/mol)**

| isomer | enthalpy above the lowest of these (kJ/mol) |
| --- | --- |
| C=C[C@@H](OC(C)=O)S/C=C\C#CC | 0.0 |
| C=C[C@@H](OC(C)=O)S/C=C/C#CC | 4.6 |